Computed forces (eV/Å, ±0.009) and positions (Å), distorted molecules. Atoms in the order of the SMILES, hydrogens last

**NC/C=C\Oc1ccccc1**

Energy above the relaxed shape: 0.41 eV

atom	Fx (eV/Å)	Fy (eV/Å)	Fz (eV/Å)	x (Å)	y (Å)	z (Å)
N1	-1.02	0.48	-0.36	2.05	2.83	2.00
C2	1.60	0.66	-1.05	0.60	2.48	1.83
C3	1.00	1.03	1.90	0.26	2.49	0.36
C4	-1.21	-2.26	-1.34	-0.30	1.53	-0.30
O5	0.16	0.17	0.50	-0.78	0.39	0.31
C6	-0.91	-0.68	0.20	-0.67	-0.79	-0.34
C7	1.21	2.09	0.40	0.19	-1.02	-1.41
C8	-1.06	-0.78	0.46	0.24	-2.23	-2.03
C9	1.47	-2.57	-2.87	-0.62	-3.24	-1.59
C10	-1.79	1.60	2.53	-1.47	-3.09	-0.56
C11	0.24	-0.84	-0.80	-1.51	-1.82	0.09
H12	0.28	-0.59	-0.46	2.64	2.14	1.59
H13	-0.14	0.07	0.52	2.31	2.86	2.96
H14	-0.49	0.69	0.43	0.04	3.22	2.34
H15	-0.45	-1.43	0.59	0.37	1.54	2.24
H16	0.27	0.93	-0.53	0.54	3.35	-0.18
H17	0.11	0.35	-0.07	-0.51	1.53	-1.36
H18	-0.35	-0.47	-0.09	0.88	-0.21	-1.67
H19	0.51	-0.24	-0.61	0.91	-2.38	-2.84
H20	0.01	1.22	0.75	-0.60	-4.22	-2.15
H21	0.74	0.49	-0.50	-2.18	-3.86	-0.21
H22	-0.18	0.08	0.40	-2.23	-1.62	0.86

**C=C(/C=C\c1ccncc1)c1ccc(Cl)cc1**

Energy above the relaxed shape: 8.36 eV

atom	Fx (eV/Å)	Fy (eV/Å)	Fz (eV/Å)	x (Å)	y (Å)	z (Å)
C1	-1.77	0.05	-4.61	-1.31	1.51	2.79
C2	3.45	-0.76	-1.73	-1.08	1.20	1.49
C3	-0.40	10.82	21.30	-1.84	1.57	0.24
C4	-4.29	-7.61	-20.44	-1.92	1.09	-0.79
C5	-1.35	7.78	-2.54	-1.32	-0.17	-1.45
C6	1.05	-9.46	5.75	-0.85	0.02	-2.73
C7	0.28	7.87	-8.71	-0.13	-1.24	-3.07
N8	-0.31	-4.74	7.09	0.04	-2.31	-2.57
C9	4.50	-6.63	-6.43	-0.46	-2.27	-1.15
C10	-2.93	-0.05	6.87	-1.10	-1.26	-0.76
C11	-0.44	-4.36	6.04	0.28	0.60	1.07
C12	1.21	6.75	-7.79	0.79	-0.64	2.01
C13	-4.08	-5.17	7.30	2.07	-0.99	1.78
C14	2.41	5.90	-9.05	2.87	-0.57	0.90
Cl15	2.50	-1.36	-0.15	4.25	-1.36	0.49
C16	-2.67	-1.50	4.15	2.48	0.49	-0.07
C17	1.79	1.13	-2.51	1.18	1.07	0.20
H18	-0.84	0.58	1.46	-2.24	2.01	2.79
H19	1.24	-0.36	1.86	-0.68	1.25	3.55
H20	1.22	-2.10	-1.17	-2.48	2.55	0.56
H21	2.56	-1.91	1.36	-2.76	1.69	-1.51
H22	-0.08	5.65	-3.80	-0.86	0.83	-3.22
H23	-0.89	0.10	1.54	0.35	-1.18	-4.14
H24	-0.48	0.44	1.04	-0.20	-3.25	-0.77
H25	0.01	0.35	-0.39	-1.46	-1.33	0.27
H26	-3.27	-1.75	4.61	0.28	-0.82	2.81
H27	0.26	0.79	-0.57	2.38	-1.85	2.43
H28	0.84	0.20	-0.48	3.03	0.79	-0.92
H29	0.48	-0.64	0.01	0.84	1.97	-0.36

**C#CCC(=C)CO/C=C\c1ccco1**

Energy above the relaxed shape: 9.52 eV

atom	Fx (eV/Å)	Fy (eV/Å)	Fz (eV/Å)	x (Å)	y (Å)	z (Å)
C1	-5.48	-4.60	-5.19	-3.38	-1.75	-1.70
C2	3.31	2.69	3.66	-2.72	-1.20	-0.92
C3	-1.97	-3.87	2.06	-1.87	-0.44	-0.01
C4	2.04	4.11	3.77	-2.03	0.94	-0.14
C5	-3.62	-9.95	-5.18	-2.83	1.65	-0.84
C6	-10.72	-8.52	3.93	-1.12	1.81	0.91
O7	12.72	-2.68	-2.86	-0.01	1.34	0.97
C8	1.54	-6.75	8.60	0.75	1.60	-0.25
C9	4.65	-2.20	-2.28	1.80	0.91	-0.57
C10	1.12	4.59	-4.36	2.43	-0.29	0.11
C11	13.41	-9.64	-5.61	2.22	-0.73	1.31
C12	-0.14	8.14	-8.57	3.14	-2.08	1.44
C13	1.49	-5.19	5.92	3.92	-1.81	0.14
O14	-3.53	1.13	1.29	3.62	-0.79	-0.60
H15	2.00	1.61	1.37	-4.13	-2.38	-2.31
H16	1.33	-0.41	0.30	-0.88	-0.74	-0.20
H17	1.14	0.85	-2.39	-2.21	-0.80	1.11
H18	-0.43	8.84	-0.09	-2.86	2.57	-0.85
H19	1.76	2.32	2.67	-3.51	0.99	-1.72
H20	-0.57	1.38	-2.71	-1.46	1.48	2.07
H21	-1.11	8.98	-1.41	-1.25	2.72	0.77
H22	-3.91	7.46	-6.32	0.50	2.19	-0.89
H23	-1.60	-1.07	2.39	2.39	1.29	-1.55
H24	-12.51	4.19	8.30	1.51	-0.49	1.73
H25	0.77	-2.49	2.84	3.26	-2.64	2.25
H26	-1.66	1.06	-0.11	4.87	-2.40	-0.08

**O=C1NC(=O)[C@@H](CCO)[C@@H]1Br**

Energy above the relaxed shape: 4.00 eV

atom	Fx (eV/Å)	Fy (eV/Å)	Fz (eV/Å)	x (Å)	y (Å)	z (Å)
O1	0.42	0.21	1.34	1.80	-0.83	-2.85
C2	-1.89	-3.45	-4.06	1.54	-0.54	-1.68
N3	1.97	5.96	-0.34	1.59	0.64	-1.16
C4	-0.02	-11.25	-8.75	0.92	0.88	0.08
O5	0.43	11.57	7.40	0.99	1.82	0.63
C6	1.63	-3.68	1.72	0.19	-0.39	0.29
C7	-0.72	0.35	11.25	-1.26	-0.33	0.05
C8	0.13	1.67	-3.77	-1.85	0.85	1.06
O9	-8.93	-5.47	-0.60	-1.30	0.95	2.38
C10	5.02	5.79	3.95	0.78	-1.47	-0.74
Br11	-0.04	-0.37	0.19	2.23	-2.47	0.09
H12	-0.86	-2.42	1.55	2.00	1.49	-1.73
H13	-1.49	0.06	-1.48	0.57	-0.66	1.36
H14	-2.04	0.90	-6.90	-1.55	-0.35	-0.86
H15	1.70	-0.35	-0.80	-1.91	-1.11	0.56
H16	-0.50	-1.05	1.58	-1.61	1.80	0.43
H17	0.81	0.28	1.29	-2.95	0.72	0.93
H18	8.19	4.91	-1.15	-0.59	1.38	2.24
H19	-3.80	-3.65	-2.44	0.14	-2.10	-1.08

**N#C[C@@H]1C[C@@H]1/C=C\C(N)=O**

Energy above the relaxed shape: 0.87 eV

atom	Fx (eV/Å)	Fy (eV/Å)	Fz (eV/Å)	x (Å)	y (Å)	z (Å)
N1	7.31	4.88	-0.64	-1.86	-2.40	2.30
C2	-11.73	-7.97	1.12	-0.80	-1.70	2.21
C3	3.99	2.47	-0.27	0.28	-0.94	2.10
C4	0.13	0.28	-0.11	0.15	0.54	2.30
C5	0.07	0.32	-0.11	0.40	0.01	0.91
C6	-0.04	-0.03	0.00	-0.71	0.06	-0.06
C7	0.03	0.01	0.00	-0.61	0.30	-1.37
C8	-0.02	0.00	-0.03	0.65	0.56	-2.11
N9	0.07	0.01	0.02	0.48	0.72	-3.45
O10	0.00	0.00	0.01	1.75	0.65	-1.59
H11	0.20	0.12	-0.01	1.19	-1.42	2.41
H12	0.00	-0.05	0.01	-0.84	0.91	2.52
H13	0.01	-0.02	-0.01	0.96	1.04	2.80
H14	0.02	-0.01	0.01	1.39	0.13	0.51
H15	0.01	-0.01	0.00	-1.70	-0.12	0.34
H16	0.00	0.00	0.01	-1.52	0.31	-1.95
H17	-0.03	-0.01	0.01	1.30	0.84	-4.01
H18	-0.03	0.00	-0.02	-0.40	0.56	-3.89

**CCC(=O)C[C@@H](O)C(C)C**

Energy above the relaxed shape: 0.41 eV

atom	Fx (eV/Å)	Fy (eV/Å)	Fz (eV/Å)	x (Å)	y (Å)	z (Å)
C1	-1.00	-2.04	0.66	2.29	1.00	3.39
C2	0.07	-0.75	-1.98	1.77	1.31	2.03
C3	-0.60	-0.34	1.05	0.75	0.30	1.48
O4	0.42	0.81	-0.83	0.37	-0.64	2.17
C5	-0.65	-2.12	2.57	0.19	0.56	0.06
C6	-0.51	0.39	0.34	-0.72	-0.58	-0.39
O7	0.72	0.38	-0.43	-1.86	-0.75	0.49
C8	-1.57	0.19	0.27	-1.28	-0.33	-1.77
C9	0.54	-0.18	-1.08	-0.21	-0.13	-2.79
C10	0.40	2.29	-0.82	-2.25	-1.49	-2.16
H11	-0.46	0.82	-0.07	2.78	0.00	3.43
H12	0.25	-0.12	-0.26	1.48	1.00	4.13
H13	1.27	1.23	0.47	2.98	1.72	3.69
H14	-0.07	0.34	0.11	1.30	2.28	1.94
H15	-0.37	0.16	0.40	2.60	1.31	1.29
H16	1.23	0.46	-1.50	1.05	0.65	-0.52
H17	-0.44	1.28	-0.21	-0.38	1.45	0.13
H18	0.44	-0.55	0.04	-0.17	-1.50	-0.41
H19	0.06	-0.04	0.16	-1.47	-0.97	1.34
H20	-0.17	-0.27	-0.01	-1.84	0.61	-1.70
H21	-0.28	-0.16	0.10	0.43	0.75	-2.65
H22	0.26	-0.03	0.45	-0.65	-0.06	-3.80
H23	0.25	-0.08	-0.26	0.43	-1.01	-2.77
H24	0.27	-0.22	0.34	-2.72	-1.25	-3.13
H25	-0.69	-0.14	0.71	-3.00	-1.59	-1.43
H26	0.65	-1.31	-0.22	-1.69	-2.37	-2.23